Bonds broken and formed, calculated (isolated molecules, 298.15 K, bond dissociation enthalpies in kcal/mol, ±0.4 kcal/mol)

C[Si](C)(C)C=O + hydrogen chloride, Cl → C[Si](C)(C=O)CCl + hydrogen, [H][H]; broken C-H in C[Si](C)(C)C=O 100.5, Cl-H in hydrogen chloride, Cl 103.0; formed C-Cl in C[Si](C)(C=O)CCl 80.5, H-H in hydrogen, [H][H] 104.1; ΔH 203.5 - 184.6 = 18.9 kcal/mol

N#CC=O + chlorine, ClCl → N#CC(=O)Cl + hydrogen chloride, Cl; broken C-H in N#CC=O 90.9, Cl-Cl in chlorine, ClCl 57.8; formed C-Cl in N#CC(=O)Cl 80.0, H-Cl in hydrogen chloride, Cl 103.0; ΔH 148.7 - 183.0 = -34.3 kcal/mol

O=CC(F)F + chloromethane, CCl → CC(=O)C(F)F + hydrogen chloride, Cl; broken C-H in O=CC(F)F 91.7, C-Cl in chloromethane, CCl 83.6; formed C-C in CC(=O)C(F)F 88.5, H-Cl in hydrogen chloride, Cl 103.0; ΔH 175.3 - 191.5 = -16.2 kcal/mol